**Calculated bond lengths and angles of CC(C)Oc1nncs1 (isolated molecules, atoms numbered as in the SMILES, hydrogens last)**

bond   length (Å)
C1-C2  1.509
C2-C3  1.512
C2-O4  1.458
O4-C5  1.324
C5:N6  1.298
N6:N7  1.376
N7:C8  1.294
C8:S9  1.727
S9:C5  1.734

angle     value (degrees)
C1-C2-C3  113.1
C1-C2-O4  105.2
C3-C2-O4  109.6
C2-O4-C5  116.1
O4-C5-N6  126.4
O4-C5-S9  118.6
N6-C5-S9  115.0
C5-N6-N7  111.8
N6-N7-C8  112.5
N7-C8-S9  115.0
C8-S9-C5  85.7